Conformers of CC(=O)[C@@H](C=O)/C=C\N, calculated (isolated molecules, atoms numbered as in the SMILES, hydrogens last, from a machine-learned potential, ±0.4 kJ/mol):

conformer,shape,ΔE (kJ/mol)
1,C1-C2-C4-C5 154°; C2-C4-C5-O6 -146°; C2-C4-C7-C8 165°; C7-C8-N9-H17 165°; hydrogen bond N9-H···O6 2.13 Å,0.00
2,C1-C2-C4-C5 -42°; C2-C4-C5-O6 106°; C2-C4-C7-C8 72°; C7-C8-N9-H17 -28°; hydrogen bond N9-H···O3 2.11 Å,2.04
3,C1-C2-C4-C5 145°; C2-C4-C5-O6 -113°; C2-C4-C7-C8 -59°; C7-C8-N9-H17 162°; hydrogen bond N9-H···O3 2.00 Å,4.32
4,C1-C2-C4-C5 84°; C2-C4-C5-O6 -80°; C2-C4-C7-C8 -61°; C7-C8-N9-H17 168°; hydrogen bond N9-H···O3 2.00 Å,6.58
5,C1-C2-C4-C5 -81°; C2-C4-C5-O6 111°; C2-C4-C7-C8 62°; C7-C8-N9-H17 22°,6.91